## Calculated electron affinities of radicals (gas phase, 298.15 K, from a machine-learned potential, ±2 kJ/mol)

radical: anion, electron affinity (kJ/mol)
- CC(C)(C)c1ccc([O])o1: CC(C)(C)c1ccc([O-])o1, 162
- CC(C)(C)c1ccc([S])o1: CC(C)(C)c1ccc([S-])o1, 201